Calculated electron affinities of radicals (gas phase, 298.15 K, from a machine-learned potential, ±1.9 kJ/mol)

radical	anion	electron affinity (kJ/mol)
COC[CH]C(=O)CO	COC[CH-]C(=O)CO	232.4
COCCC(=O)[CH]O	COCCC(=O)[CH-]O	148.5
COCCC(=O)C[O]	COCCC(=O)C[O-]	226.8